Computed positions (Å), molecules relaxed and distorted. Atoms in the order of the SMILES, hydrogens last

## N#Cc1ccc(C(=O)CC(=O)[C@H]2CO2)cc1

182.9 kJ/mol higher:
{"atoms": ["N", "C", "C", "C", "C", "C", "C", "O", "C", "C", "O", "C", "C", "O", "C", "C", "H", "H", "H", "H", "H", "H", "H", "H", "H"],
 "positions": [[-3.059, -3.511, -4.094], [-2.585, -2.866, -3.208], [-1.986, -2.094, -2.167], [-0.52, -2.037, -1.989], [0.024, -1.251, -1.035], [-0.728, -0.576, -0.046], [-0.283, 0.152, 1.0], [-0.991, 0.918, 1.679], [1.17, 0.068, 1.431], [2.048, 1.096, 0.498], [2.324, 0.84, -0.647], [2.489, 2.385, 1.128], [1.534, 3.032, 2.069], [2.646, 2.402, 2.564], [-2.168, -0.767, -0.232], [-2.786, -1.438, -1.139], [0.11, -2.541, -2.703], [1.023, -1.303, -0.918], [1.658, -0.887, 1.191], [1.307, 0.337, 2.419], [3.202, 2.93, 0.598], [1.683, 4.18, 2.135], [0.554, 2.595, 2.269], [-2.826, -0.136, 0.433], [-3.809, -1.5, -1.4]]}

Relaxed:
{"atoms": ["N", "C", "C", "C", "C", "C", "C", "O", "C", "C", "O", "C", "C", "O", "C", "C", "H", "H", "H", "H", "H", "H", "H", "H", "H"],
 "positions": [[-3.02, -3.471, -4.062], [-2.537, -2.86, -3.205], [-1.944, -2.101, -2.141], [-0.556, -2.039, -2.023], [0.015, -1.31, -0.989], [-0.8, -0.634, -0.079], [-0.245, 0.179, 1.043], [-0.966, 0.91, 1.692], [1.237, 0.085, 1.376], [2.043, 1.066, 0.537], [2.352, 0.828, -0.61], [2.442, 2.36, 1.166], [1.512, 3.069, 2.06], [2.627, 2.354, 2.581], [-2.19, -0.692, -0.211], [-2.765, -1.427, -1.231], [0.066, -2.554, -2.739], [1.089, -1.238, -0.92], [1.619, -0.912, 1.175], [1.351, 0.322, 2.431], [3.171, 2.922, 0.598], [1.592, 4.146, 2.116], [0.544, 2.633, 2.273], [-2.802, -0.154, 0.498], [-3.838, -1.483, -1.336]]}

## C=CN1C[C@H]1[C@@H]1CO1

Relaxed:
{"atoms": ["C", "C", "N", "C", "C", "C", "C", "O", "H", "H", "H", "H", "H", "H", "H", "H", "H"],
 "positions": [[-0.532, -0.456, 2.237], [0.609, 0.121, 1.856], [0.746, 1.053, 0.814], [1.673, 0.789, -0.272], [0.203, 0.814, -0.517], [-0.477, -0.458, -0.86], [-1.265, -0.56, -2.086], [-1.907, -0.432, -0.816], [-0.543, -1.085, 3.114], [-1.457, -0.303, 1.701], [1.525, -0.032, 2.415], [2.29, 1.622, -0.579], [2.15, -0.184, -0.295], [-0.238, 1.692, -0.972], [-0.041, -1.361, -0.449], [-1.386, -1.523, -2.565], [-1.352, 0.307, -2.729]]}

150.5 kJ/mol higher:
{"atoms": ["C", "C", "N", "C", "C", "C", "C", "O", "H", "H", "H", "H", "H", "H", "H", "H", "H"],
 "positions": [[-0.492, -0.412, 2.214], [0.605, 0.103, 1.871], [0.692, 1.089, 0.799], [1.603, 0.725, -0.253], [0.267, 0.834, -0.46], [-0.496, -0.485, -0.827], [-1.289, -0.548, -2.058], [-1.876, -0.416, -0.883], [-0.618, -1.082, 3.098], [-1.531, -0.311, 1.646], [1.476, -0.1, 2.432], [2.231, 1.566, -0.565], [2.187, -0.181, -0.237], [-0.233, 1.658, -1.009], [-0.069, -1.382, -0.435], [-1.386, -1.578, -2.518], [-1.356, 0.207, -2.732]]}

## O[C@H](/C=C\OC(F)(F)F)[C@@H]1CO1

Relaxed:
{"atoms": ["O", "C", "C", "C", "O", "C", "F", "F", "F", "C", "C", "O", "H", "H", "H", "H", "H", "H", "H"],
 "positions": [[-0.833, 1.986, 1.197], [-0.565, 0.716, 0.644], [0.739, 0.799, -0.081], [1.59, -0.208, -0.22], [1.28, -1.45, 0.321], [2.296, -2.335, 0.365], [2.774, -2.609, -0.85], [1.842, -3.448, 0.901], [3.319, -1.89, 1.094], [-1.672, 0.302, -0.303], [-2.403, 1.29, -1.087], [-2.978, 0.716, 0.102], [-1.764, 1.976, 1.448], [-0.5, -0.041, 1.432], [0.988, 1.744, -0.541], [2.522, -0.15, -0.758], [-1.612, -0.718, -0.666], [-2.135, 2.334, -0.994], [-2.884, 0.989, -2.007]]}

188.5 kJ/mol higher:
{"atoms": ["O", "C", "C", "C", "O", "C", "F", "F", "F", "C", "C", "O", "H", "H", "H", "H", "H", "H", "H"],
 "positions": [[-0.886, 2.018, 1.236], [-0.694, 0.794, 0.673], [0.8, 0.827, -0.135], [1.516, -0.166, -0.198], [1.202, -1.423, 0.293], [2.225, -2.336, 0.396], [2.748, -2.632, -0.83], [1.875, -3.478, 0.832], [3.303, -1.887, 1.106], [-1.613, 0.293, -0.327], [-2.362, 1.316, -1.148], [-3.013, 0.677, 0.016], [-1.812, 1.988, 1.419], [-0.482, -0.004, 1.449], [1.001, 1.731, -0.515], [2.477, -0.17, -0.718], [-1.639, -0.641, -0.645], [-2.092, 2.371, -0.905], [-2.932, 0.946, -1.964]]}

## CC(C)CSCCCl

312.5 kJ/mol higher:
{"atoms": ["C", "C", "C", "C", "S", "C", "C", "Cl", "H", "H", "H", "H", "H", "H", "H", "H", "H", "H", "H", "H", "H"],
 "positions": [[-1.375, -0.714, -1.548], [-0.42, 0.249, -0.955], [-0.299, 1.655, -1.954], [-0.724, 0.858, 0.534], [-0.93, -0.446, 1.68], [0.653, -1.388, 1.556], [1.864, -0.465, 2.001], [3.339, -1.174, 2.187], [-1.074, -1.127, -2.604], [-2.392, -0.209, -1.673], [-1.568, -1.607, -0.945], [0.646, -0.084, -0.9], [-1.368, 2.008, -1.871], [0.479, 2.243, -1.509], [0.055, 1.207, -2.932], [-1.766, 1.258, 0.27], [-0.101, 1.516, 0.663], [0.535, -2.112, 2.222], [0.89, -1.662, 0.65], [1.915, 0.552, 1.552], [1.624, -0.192, 3.144]]}

Relaxed:
{"atoms": ["C", "C", "C", "C", "S", "C", "C", "Cl", "H", "H", "H", "H", "H", "H", "H", "H", "H", "H", "H", "H", "H"],
 "positions": [[-1.412, -0.713, -1.541], [-0.409, 0.281, -0.976], [-0.299, 1.51, -1.874], [-0.778, 0.735, 0.433], [-0.93, -0.564, 1.686], [0.708, -1.32, 1.635], [1.788, -0.38, 2.119], [3.381, -1.196, 2.088], [-1.119, -1.028, -2.542], [-2.4, -0.255, -1.608], [-1.497, -1.597, -0.911], [0.575, -0.195, -0.94], [-1.261, 2.021, -1.94], [0.435, 2.219, -1.493], [-0.001, 1.226, -2.884], [-1.768, 1.197, 0.422], [-0.078, 1.494, 0.782], [0.646, -2.187, 2.292], [0.934, -1.681, 0.632], [1.878, 0.494, 1.481], [1.605, -0.064, 3.141]]}

## Cc1ccc([C@H]2CC[C@@H]2[N+](=O)[O-])cc1

Relaxed:
{"atoms": ["C", "C", "C", "C", "C", "C", "C", "C", "C", "N", "O", "O", "C", "C", "H", "H", "H", "H", "H", "H", "H", "H", "H", "H", "H", "H", "H"],
 "positions": [[3.967, 1.803, 0.363], [2.603, 1.229, 0.101], [2.324, -0.109, 0.381], [1.057, -0.635, 0.17], [0.025, 0.162, -0.33], [-1.347, -0.389, -0.547], [-1.568, -1.738, -1.28], [-2.75, -2.012, -0.323], [-2.107, -1.01, 0.642], [-3.022, -0.102, 1.388], [-2.899, -0.048, 2.603], [-3.837, 0.532, 0.735], [0.304, 1.497, -0.611], [1.574, 2.022, -0.401], [4.156, 2.668, -0.269], [4.056, 2.125, 1.402], [4.746, 1.066, 0.179], [3.109, -0.747, 0.766], [0.875, -1.678, 0.395], [-1.996, 0.365, -0.993], [-1.776, -1.69, -2.346], [-0.741, -2.423, -1.103], [-3.678, -1.603, -0.717], [-2.906, -3.022, 0.043], [-1.455, -1.459, 1.384], [-0.481, 2.133, -1.0], [1.768, 3.062, -0.631]]}

765.5 kJ/mol higher:
{"atoms": ["C", "C", "C", "C", "C", "C", "C", "C", "C", "N", "O", "O", "C", "C", "H", "H", "H", "H", "H", "H", "H", "H", "H", "H", "H", "H", "H"],
 "positions": [[4.021, 1.832, 0.246], [2.531, 1.323, 0.142], [2.115, -0.047, 0.395], [1.044, -0.89, 0.176], [0.143, 0.085, -0.19], [-1.386, -0.316, -0.521], [-1.479, -1.759, -1.364], [-2.91, -2.159, -0.269], [-2.183, -0.871, 0.67], [-3.069, -0.055, 1.425], [-2.877, -0.176, 2.55], [-3.969, 0.511, 0.711], [0.21, 1.449, -0.62], [1.488, 2.062, -0.517], [4.092, 2.756, -0.355], [4.052, 1.941, 1.274], [4.719, 0.925, 0.178], [3.243, -0.599, 0.744], [0.833, -1.743, 0.44], [-2.068, 0.381, -0.931], [-1.63, -1.474, -2.426], [-0.665, -2.307, -1.139], [-3.684, -1.441, -0.792], [-2.93, -3.142, 0.088], [-1.332, -1.414, 1.468], [-0.526, 2.183, -0.993], [1.86, 2.929, -0.73]]}

## C[C@H](N)Oc1ccccc1

Relaxed:
{"atoms": ["C", "C", "N", "O", "C", "C", "C", "C", "C", "C", "H", "H", "H", "H", "H", "H", "H", "H", "H", "H", "H"],
 "positions": [[-0.368, 2.401, -2.065], [0.19, 1.144, -1.445], [0.227, 0.082, -2.405], [-0.653, 0.877, -0.308], [-0.258, -0.078, 0.576], [-1.2, -0.426, 1.547], [-0.894, -1.373, 2.509], [0.353, -1.995, 2.519], [1.286, -1.648, 1.555], [0.993, -0.695, 0.58], [-0.412, 3.197, -1.327], [0.258, 2.707, -2.898], [-1.377, 2.213, -2.431], [1.204, 1.319, -1.082], [-0.7, -0.082, -2.777], [0.552, -0.783, -1.997], [-2.162, 0.065, 1.527], [-1.634, -1.629, 3.255], [0.59, -2.736, 3.268], [2.259, -2.119, 1.549], [1.748, -0.442, -0.149]]}

91.1 kJ/mol higher:
{"atoms": ["C", "C", "N", "O", "C", "C", "C", "C", "C", "C", "H", "H", "H", "H", "H", "H", "H", "H", "H", "H", "H"],
 "positions": [[-0.339, 2.441, -2.013], [0.226, 1.181, -1.408], [0.245, 0.084, -2.395], [-0.649, 0.85, -0.304], [-0.259, -0.07, 0.659], [-1.239, -0.429, 1.577], [-0.912, -1.426, 2.502], [0.362, -1.938, 2.466], [1.283, -1.628, 1.529], [1.019, -0.669, 0.629], [-0.441, 3.172, -1.338], [0.194, 2.69, -2.868], [-1.352, 2.182, -2.459], [1.185, 1.27, -1.079], [-0.717, -0.016, -2.788], [0.592, -0.768, -2.04], [-2.184, -0.016, 1.548], [-1.576, -1.646, 3.242], [0.564, -2.672, 3.29], [2.249, -2.088, 1.542], [1.805, -0.478, -0.09]]}

## N/N=C/C=C\C(F)(F)F

Relaxed:
{"atoms": ["N", "N", "C", "C", "C", "C", "F", "F", "F", "H", "H", "H", "H", "H"],
 "positions": [[0.419, 0.079, -3.014], [-0.075, -0.673, -1.991], [-0.012, -0.164, -0.812], [-0.589, -0.912, 0.284], [-0.593, -0.543, 1.571], [0.013, 0.728, 2.07], [1.324, 0.819, 1.79], [-0.561, 1.818, 1.537], [-0.113, 0.825, 3.396], [0.687, -0.506, -3.785], [1.141, 0.74, -2.753], [0.456, 0.803, -0.633], [-1.051, -1.849, 0.007], [-1.048, -1.161, 2.33]]}

670.9 kJ/mol higher:
{"atoms": ["N", "N", "C", "C", "C", "C", "F", "F", "F", "H", "H", "H", "H", "H"],
 "positions": [[0.483, 0.044, -3.098], [0.079, -0.686, -1.965], [-0.036, -0.097, -0.775], [-0.53, -0.802, 0.365], [-0.608, -0.541, 1.499], [-0.107, 0.562, 2.129], [1.29, 0.86, 1.887], [-0.628, 1.777, 1.533], [-0.064, 0.825, 3.39], [0.562, -0.443, -3.662], [1.17, 0.742, -2.705], [0.465, 0.823, -0.634], [-1.09, -1.974, -0.062], [-0.927, -1.145, 2.144]]}